## Geometry and vibrations, calculated (isolated molecules, Å, at the energy minimum)

### CCc1cc(Nc2nccn2CNc2cnsc2)c[nH]1, C13H16N6S

36
CCc1cc(Nc2nccn2CNc2cnsc2)c[nH]1 C13H16N6S
C 0.4935 -0.5145 1.8887
H -0.2688 -0.1154 2.5338
C 1.7215 -1.4518 0.2402
H 5.5439 -2.3310 2.5292
H 4.4390 -1.5867 0.4198
H -4.8619 -0.0331 1.1449
H 4.5180 -0.2744 1.5725
C -1.4357 0.4440 -3.0087
H -0.0287 1.0559 -0.6826
H -3.4739 2.2549 0.5215
H -1.0322 -2.2444 -0.2136
N -1.9128 0.8276 0.1088
C 2.5794 -1.0876 1.2522
H 4.0315 -3.2132 2.2867
C 4.0565 -1.2464 1.3813
N -2.5607 1.6462 -4.8677
H -1.8680 3.2349 -1.3561
C 0.4071 -1.0929 0.6465
H -2.5788 3.4468 -3.8479
H 2.1873 -0.1458 3.0967
C -0.8692 1.6955 -0.4247
C -1.8882 -0.5302 0.2198
C 4.4607 -2.2311 2.4776
C -3.8473 0.0733 0.8052
C -1.6514 1.7693 -2.7246
H 4.1098 -1.9001 3.4550
H 2.0017 -1.9172 -0.6897
H -0.5485 2.3872 0.3519
N -0.7643 -1.2728 -0.1413
S -2.0275 0.1215 -4.5725
N 1.8238 -0.5127 2.2378
N -3.0273 -1.0247 0.6385
C -3.1793 1.2211 0.5006
H -0.9897 -0.3153 -2.3846
N -1.2610 2.4609 -1.5727
C -2.2987 2.4020 -3.8225

Harmonic vibrations (cm^-1): 15, 26, 27, 43, 46, 71, 80, 128, 136, 163, 194, 241, 251, 278, 306, 319, 347, 355, 423, 440, 479, 492, 524, 548, 597, 619, 629, 638, 645, 667, 691, 703, 717, 728, 734, 749, 783, 798, 806, 811, 819, 857, 864, 878, 883, 933, 957, 970, 1000, 1017, 1050, 1068, 1088, 1095, 1122, 1133, 1158, 1171, 1208, 1218, 1256, 1261, 1284, 1296, 1308, 1326, 1363, 1375, 1378, 1396, 1417, 1426, 1441, 1455, 1476, 1492, 1495, 1506, 1510, 1521, 1535, 1551, 1563, 1597, 1604, 1640, 3033, 3040, 3080, 3092, 3117, 3126, 3141, 3186, 3215, 3248, 3256, 3267, 3276, 3556, 3593, 3683
Zero-point energy: 181.7 kcal/mol
Entropy at 298.15 K (vibrations below 60 cm^-1 counted as 60): 584.9 J/(mol K)
Rotational constants (GHz): 0.524, 0.169, 0.147

### CCc1cc(O)ncn1, C6H8N2O

17
CCc1cc(O)ncn1 C6H8N2O
H 1.9925 -1.5489 -2.4737
N -1.1488 0.3542 -0.7716
H 0.2580 -1.6576 -2.1529
H -3.1261 0.5621 -0.2649
C 0.1079 0.3162 -0.2846
C 1.2202 -1.3834 -1.7250
O -0.5572 0.7412 3.2176
H -1.4351 0.8436 3.6038
C 1.2010 0.0779 -1.2801
C -2.1143 0.5243 0.1166
N -1.9837 0.6581 1.4409
H 1.3635 0.4180 1.4738
C 0.3642 0.4466 1.0676
H 2.1606 0.3536 -0.8432
H 1.0217 0.7207 -2.1412
C -0.7425 0.6146 1.8962
H 1.4180 -2.0412 -0.8793

Harmonic vibrations (cm^-1): 44, 128, 215, 219, 296, 326, 455, 474, 541, 563, 573, 703, 793, 802, 811, 877, 947, 996, 1001, 1014, 1084, 1094, 1170, 1204, 1252, 1300, 1323, 1358, 1374, 1410, 1464, 1492, 1505, 1507, 1520, 1618, 1663, 3044, 3059, 3105, 3125, 3134, 3190, 3219, 3779
Zero-point energy: 86.9 kcal/mol
Entropy at 298.15 K (vibrations below 60 cm^-1 counted as 60): 369.7 J/(mol K)
Rotational constants (GHz): 3.465, 1.159, 0.934

### CCc1cc(OC(=O)c2ocnc2C)nnc1C=O, C12H11N3O4

30
CCc1cc(OC(=O)c2ocnc2C)nnc1C=O C12H11N3O4
C 0.6478 0.6263 0.8402
C -3.7353 -1.5301 -1.5728
H -2.6832 -0.5207 -3.1198
H 1.4545 3.0721 1.0122
C -3.6464 -0.9905 -2.9510
H 2.4327 2.3751 -1.1906
H 3.3369 3.7137 -0.4765
C 2.7860 -0.0127 1.5828
O -0.9373 -1.1919 0.7532
O 4.8253 1.2022 1.9165
C 3.0709 2.6653 -0.3567
H -0.0962 1.3315 0.5004
N 2.4062 -1.2844 1.7054
C 0.3380 -0.7227 0.9764
C -4.5869 -2.5187 0.0968
N -4.8667 -2.1959 -1.1229
O -3.3757 -2.1410 0.5292
O -0.9340 -0.3592 -1.3571
C -2.8306 -1.5021 -0.5547
H 3.0048 2.7484 1.7917
H 4.6642 -0.7682 2.3496
H -5.2072 -3.0494 0.7971
N 1.1717 -1.6550 1.3909
C 1.9323 1.0219 1.1462
C 2.3513 2.4525 0.9754
C -1.4875 -0.9484 -0.4676
H -4.4402 -0.2626 -3.1116
H 3.9849 2.0773 -0.3960
H -3.7896 -1.7966 -3.6687
C 4.2095 0.1640 1.9821

Harmonic vibrations (cm^-1): 19, 31, 39, 68, 76, 98, 104, 135, 156, 173, 193, 210, 230, 237, 276, 291, 337, 358, 396, 432, 470, 484, 504, 567, 629, 646, 670, 687, 688, 742, 769, 772, 790, 824, 860, 884, 919, 946, 951, 991, 1020, 1024, 1070, 1084, 1088, 1096, 1157, 1170, 1175, 1195, 1239, 1265, 1291, 1301, 1320, 1353, 1378, 1393, 1413, 1421, 1428, 1447, 1489, 1492, 1496, 1506, 1514, 1541, 1588, 1624, 1661, 1762, 1791, 2992, 3046, 3056, 3058, 3118, 3123, 3133, 3141, 3170, 3212, 3282
Zero-point energy: 139.8 kcal/mol
Entropy at 298.15 K (vibrations below 60 cm^-1 counted as 60): 565.4 J/(mol K)
Rotational constants (GHz): 1.054, 0.165, 0.150

### CCc1cc(OC(C)(C)c2nc(F)n[nH]2)cc(C)c1S(C)(=O)=O, C15H20FN3O3S

43
CCc1cc(OC(C)(C)c2nc(F)n[nH]2)cc(C)c1S(C)(=O)=O C15H20FN3O3S
H 1.7530 3.8941 -0.0313
C 1.0143 3.2073 -0.4379
H 0.4710 2.7651 0.3913
H -1.3008 -1.1933 2.9137
H 1.6431 3.3788 -3.0631
H 0.8896 0.6855 0.8110
O -2.0798 -3.1607 2.0020
C -2.9868 -1.6586 -2.1105
C 2.7522 1.4017 -0.5191
N 3.1652 0.1736 -0.8578
H -1.1346 0.0338 -2.8960
H -2.9426 -1.1811 -3.0867
H -4.6670 -2.0639 2.3249
N 3.4113 1.8200 0.5500
F 5.0421 0.7696 1.8130
H -2.8564 -2.7300 -2.2322
H -0.1312 0.1046 2.7451
H 2.8101 -0.4297 -1.5786
C -1.9137 -1.0668 -1.2315
H 3.1490 3.5319 -2.1347
C -0.7342 -0.6820 0.8821
H -4.5166 -0.8395 1.0303
C 1.7169 2.1675 -1.2941
N 4.1132 -0.2715 0.0087
O -3.5467 -3.2443 0.0235
H 0.9455 -1.9447 3.6269
C -0.0155 0.4460 -1.1341
C -3.9842 -1.4090 1.7874
C 0.1204 0.2068 0.2238
H 0.3154 3.7577 -1.0650
C -0.4312 -0.8689 2.3526
C -1.7412 -1.3333 0.1485
H 0.4097 -2.8537 2.2114
H 1.6029 -1.5568 2.0353
O 0.7948 1.2416 -1.8943
C -1.0342 -0.1846 -1.8421
H -3.4619 -0.7510 2.4762
S -2.8197 -2.4721 0.9858
H 2.8588 2.0915 -3.1251
C 0.7040 -1.8698 2.5678
H -3.9812 -1.5133 -1.6960
C 2.3891 2.8366 -2.4859
C 4.2080 0.7648 0.8048

Harmonic vibrations (cm^-1): 19, 28, 39, 44, 62, 95, 107, 131, 143, 154, 184, 195, 202, 205, 219, 224, 235, 240, 264, 276, 283, 299, 308, 334, 339, 363, 376, 387, 405, 436, 488, 511, 522, 526, 548, 571, 580, 587, 614, 624, 644, 693, 732, 744, 753, 777, 785, 806, 876, 883, 893, 920, 954, 961, 972, 973, 1018, 1023, 1032, 1035, 1047, 1062, 1063, 1087, 1101, 1112, 1179, 1184, 1201, 1205, 1213, 1241, 1263, 1290, 1307, 1315, 1336, 1351, 1362, 1371, 1406, 1412, 1416, 1424, 1427, 1455, 1460, 1462, 1463, 1483, 1489, 1492, 1494, 1499, 1502, 1506, 1509, 1514, 1518, 1586, 1593, 1616, 1638, 3040, 3049, 3051, 3056, 3062, 3063, 3111, 3137, 3139, 3142, 3142, 3147, 3148, 3150, 3161, 3163, 3171, 3195, 3207, 3662
Zero-point energy: 216.3 kcal/mol
Entropy at 298.15 K (vibrations below 60 cm^-1 counted as 60): 656.4 J/(mol K)
Rotational constants (GHz): 0.429, 0.146, 0.122

### CCc1cc(OC(F)(F)F)co1, C7H7F3O2

19
CCc1cc(OC(F)(F)F)co1 C7H7F3O2
H -1.3239 -0.9300 1.0004
C 1.3792 -1.8767 0.0075
C 0.3902 -0.8272 -0.3433
H 2.5618 -0.6924 1.3822
H 3.4121 -2.0919 0.7204
F -1.6535 3.0964 0.5695
O 0.7154 -0.0096 -1.3876
C -0.2918 0.8893 -1.5377
C -0.8124 -0.4707 0.1745
H 0.9352 -2.5024 0.7808
O -2.4455 1.3190 -0.5150
H 1.5466 -2.5126 -0.8637
C -2.5750 2.1369 0.5510
F -2.4823 1.4807 1.7089
H 3.1486 -0.6625 -0.2796
F -3.7672 2.6961 0.4812
C -1.2416 0.6447 -0.6080
H -0.2031 1.6085 -2.3290
C 2.7073 -1.2956 0.4875

Harmonic vibrations (cm^-1): 19, 45, 68, 94, 148, 202, 282, 287, 355, 386, 432, 491, 538, 615, 633, 638, 683, 712, 758, 785, 796, 820, 911, 934, 985, 1022, 1076, 1098, 1159, 1182, 1218, 1237, 1265, 1290, 1309, 1325, 1366, 1415, 1430, 1485, 1506, 1514, 1608, 1668, 3047, 3049, 3099, 3128, 3134, 3278, 3300
Zero-point energy: 85.5 kcal/mol
Entropy at 298.15 K (vibrations below 60 cm^-1 counted as 60): 438.5 J/(mol K)
Rotational constants (GHz): 2.343, 0.465, 0.442

### CCc1cc(OC)c(C=O)c(CO)c1C(C)=O, C13H16O4

33
CCc1cc(OC)c(C=O)c(CO)c1C(C)=O C13H16O4
C 2.8855 0.8037 1.7533
H -3.4945 -1.6299 -0.6150
C -0.5009 -0.3399 2.3421
C 0.7453 0.7127 0.4431
H -1.7939 -2.9207 -0.1121
C -0.7199 -0.7774 -1.4327
H -1.7661 -2.1969 1.4850
C 0.2609 0.1405 -1.8536
C -1.4613 -1.5182 -2.4680
H -1.9604 -0.0629 3.8764
H 1.7270 1.5888 -1.2355
H -0.9924 -1.5399 -3.4585
H 1.4327 1.0789 -4.7270
C 0.9816 0.8739 -0.9206
C -0.9551 -0.9524 -0.0586
H 1.2253 2.1789 -3.3475
H -1.7885 1.2897 2.7318
H -2.6419 -0.1507 2.2174
O -3.2873 -1.5554 0.3246
C 1.4397 1.1522 -3.6453
H 3.4834 1.4111 2.4311
H 1.7841 2.4862 0.9716
O 0.3302 -0.8100 3.0904
H 2.4175 0.8557 -3.2643
C 1.5734 1.5115 1.4144
C -1.9454 -1.9873 0.4325
C -1.8149 0.2021 2.8332
O 0.4275 0.2689 -3.1932
C -0.2275 -0.2002 0.8667
H 1.0142 1.6916 2.3324
O -2.5305 -2.0770 -2.2932
H 2.6835 -0.1533 2.2292
H 3.4687 0.6257 0.8499

Harmonic vibrations (cm^-1): 50, 57, 74, 83, 97, 124, 141, 147, 162, 182, 197, 212, 232, 244, 269, 277, 302, 310, 339, 352, 408, 432, 481, 500, 550, 578, 592, 609, 645, 678, 698, 706, 796, 804, 841, 870, 950, 975, 984, 1005, 1024, 1042, 1058, 1079, 1092, 1106, 1140, 1172, 1182, 1213, 1231, 1247, 1268, 1306, 1327, 1328, 1360, 1389, 1403, 1411, 1436, 1436, 1454, 1474, 1482, 1487, 1499, 1505, 1507, 1508, 1518, 1521, 1524, 1612, 1638, 1720, 1753, 3030, 3031, 3034, 3040, 3047, 3052, 3092, 3103, 3108, 3112, 3117, 3139, 3159, 3165, 3207, 3748
Zero-point energy: 169.5 kcal/mol
Entropy at 298.15 K (vibrations below 60 cm^-1 counted as 60): 559.0 J/(mol K)
Rotational constants (GHz): 0.538, 0.447, 0.263